## Geometry of CCc1cccc(C(=O)NCC(=O)O)c1, C11H13NO3, calculated (isolated molecules, Å, at the energy minimum)

Rotational constants (GHz): 1.556, 0.235, 0.216

28
CCc1cccc(C(=O)NCC(=O)O)c1 C11H13NO3
C -1.5803 3.4149 0.0036
C -2.1323 1.3220 1.2929
C -0.0987 1.3777 0.0283
H -2.0413 3.9647 0.8257
H -2.7487 4.4339 -1.5165
O 3.5893 -4.6960 -0.9123
C 1.4562 -0.5337 -0.0933
H 0.6137 1.8882 -0.6063
H 3.3721 -5.6357 -0.8662
C 2.5035 -4.0280 -0.4987
C -1.8553 0.0199 1.6894
H -0.4804 -1.6148 1.5916
H -0.6560 3.9347 -0.2501
C 2.7226 -2.5422 -0.5377
H -3.4554 2.9141 -0.9611
H 0.7554 -2.4661 0.1695
O 2.3705 0.1467 -0.5332
C -2.5191 3.4168 -1.2018
O 1.4854 -4.5660 -0.1476
H 3.6073 -2.2964 0.0509
N 1.5513 -1.8856 -0.0315
C 0.1832 0.0672 0.4101
H -2.5337 -0.5007 2.3503
H 2.9439 -2.2432 -1.5644
C -1.2558 2.0187 0.4588
C -0.6985 -0.6127 1.2488
H -3.0336 1.8095 1.6426
H -2.0655 2.8920 -2.0418